Distorted molecules, calculated positions (Å) and forces (eV/Å, ±0.009). Atoms in the order of the SMILES, hydrogens last

# N#CC[C@H]1C[C@@H]1/C=C/C(F)F

Energy above the relaxed shape: 3.744 eV

| atom | x (Å) | y (Å) | z (Å) | Fx (eV/Å) | Fy (eV/Å) | Fz (eV/Å) |
| --- | --- | --- | --- | --- | --- | --- |
| N1 | 4.182 | -0.382 | -0.972 | -7.180 | 6.634 | 4.312 |
| C2 | 3.311 | 0.437 | -0.427 | 8.921 | -8.392 | -5.467 |
| C3 | 2.470 | 1.303 | 0.238 | -2.754 | 0.854 | 5.571 |
| C4 | 0.937 | 1.021 | 0.132 | 3.646 | -3.459 | -2.873 |
| C5 | 0.693 | 0.541 | -1.250 | -9.802 | 0.342 | 3.382 |
| C6 | 0.432 | -0.513 | -0.047 | 8.028 | 2.189 | -2.510 |
| C7 | -0.758 | -0.867 | 0.539 | -3.391 | -1.322 | 0.541 |
| C8 | -1.971 | -0.577 | 0.030 | -0.860 | -1.817 | 2.279 |
| C9 | -3.197 | -1.124 | 0.744 | 3.622 | 0.163 | 3.211 |
| F10 | -3.845 | -1.967 | -0.024 | -0.847 | -0.856 | -0.504 |
| F11 | -4.044 | -0.124 | 1.100 | -0.107 | -0.255 | -0.012 |
| H12 | 2.672 | 1.260 | 1.413 | 0.181 | -0.032 | -2.277 |
| H13 | 2.649 | 2.318 | -0.010 | 0.187 | 0.981 | -0.533 |
| H14 | 0.318 | 1.675 | 0.600 | -1.699 | 1.753 | 1.176 |
| H15 | -0.480 | 0.851 | -1.600 | 3.567 | -0.641 | 0.396 |
| H16 | 1.331 | 0.410 | -1.998 | 2.835 | -0.670 | -2.588 |
| H17 | 1.381 | -1.243 | -0.028 | -2.395 | 1.504 | 0.412 |
| H18 | -0.687 | -1.536 | 1.426 | -0.211 | 0.834 | -0.480 |
| H19 | -2.235 | -0.237 | -0.915 | 0.280 | 1.140 | -1.605 |
| H20 | -2.712 | -1.653 | 1.769 | -2.020 | 1.050 | -2.432 |

# N[C@H]1CCC[C@H](N[N+](=O)[O-])C1

Energy above the relaxed shape: 5.548 eV

| atom | x (Å) | y (Å) | z (Å) | Fx (eV/Å) | Fy (eV/Å) | Fz (eV/Å) |
| --- | --- | --- | --- | --- | --- | --- |
| N1 | -0.830 | -1.777 | -0.959 | -6.500 | -4.863 | -3.152 |
| C2 | 0.434 | -1.482 | -0.914 | 8.777 | 3.039 | 3.355 |
| C3 | 0.868 | -0.304 | -1.868 | -5.181 | -2.247 | -3.503 |
| C4 | -0.141 | 0.940 | -1.733 | 7.607 | 0.092 | -1.399 |
| C5 | -0.083 | 1.453 | -0.400 | 5.784 | 6.821 | 2.866 |
| C6 | -0.303 | 0.577 | 0.720 | 2.610 | -4.605 | -0.822 |
| N7 | -0.108 | 1.055 | 2.004 | 1.060 | 2.061 | 0.091 |
| N8 | -0.741 | 0.675 | 3.043 | -6.652 | -0.790 | 4.922 |
| O9 | -1.443 | -0.445 | 3.078 | 3.186 | 3.265 | -0.607 |
| O10 | -0.950 | 1.622 | 3.984 | 1.637 | -3.130 | -2.757 |
| C11 | 0.625 | -0.708 | 0.645 | 1.861 | 0.871 | -5.384 |
| H12 | -1.187 | -2.381 | -0.150 | 0.807 | 0.983 | -1.763 |
| H13 | -0.899 | -2.388 | -1.932 | -0.799 | 1.685 | 3.135 |
| H14 | 1.279 | -2.415 | -0.976 | -1.940 | 2.324 | 0.204 |
| H15 | 1.875 | -0.088 | -1.809 | 1.947 | 0.718 | 0.356 |
| H16 | 0.650 | -0.693 | -3.045 | 0.785 | 0.833 | 2.849 |
| H17 | 0.183 | 1.674 | -2.532 | -0.281 | -0.498 | 1.222 |
| H18 | -1.049 | 0.726 | -1.926 | -6.263 | -2.221 | -1.751 |
| H19 | -0.497 | 2.509 | -0.250 | -0.361 | -1.536 | -0.271 |
| H20 | 1.138 | 1.823 | -0.146 | -2.638 | -0.822 | -1.060 |
| H21 | -1.214 | 0.194 | 0.497 | -3.447 | -1.295 | 0.701 |
| H22 | 0.158 | 1.996 | 2.170 | 0.438 | 0.944 | -0.138 |
| H23 | 0.338 | -1.448 | 1.262 | -1.086 | -2.118 | 2.637 |
| H24 | 1.746 | -0.565 | 0.711 | -1.351 | 0.489 | 0.268 |